# Calculated acidities (gas phase, 298.15 K, from a machine-learned potential, ±0.5 kcal/mol)

## O=C1NC(=O)C(c2ccccc2)C1CCl

ion formed	atom	deprotonation enthalpy (kcal/mol)
O=C1[N-]C(=O)C(c2ccccc2)C1CCl	N	334.3
O=C1NC(=O)C(CCl)[C-]1c1ccccc1	C	338.9

## COCC(Br)CB(O)O

ion formed	atom	deprotonation enthalpy (kcal/mol)
COCC(Br)CB([O-])O	O	350.0

## C=CC1=CCCS1(=O)=O

ion formed	atom	deprotonation enthalpy (kcal/mol)
C=CC1=CC[CH-]S1(=O)=O	C	370.0

## Cc1ccc(Br)nc1N

ion formed	atom	deprotonation enthalpy (kcal/mol)
Cc1ccc(Br)nc1[NH-]	N	352.2

## CCc1nc(CO)ns1

ion formed	atom	deprotonation enthalpy (kcal/mol)
CCc1nc(C[O-])ns1	O	372.4